Distorted molecules, calculated positions (Å), displacements from the relaxed shape (Å), forces (kJ/mol/Å, ±0.9) and work on the way back, half of force times distance (kJ/mol). Atoms in the order of the SMILES, hydrogens last

**NC(=O)/C=C\[C@H]1C[C@H]1Cc1ccccc1**

30
positions, displacements, forces, work
N 0.792 -3.199 2.519 0.001 0.020 -0.003 -75.5 17.9 -68.2 -0.2
C 0.927 -2.486 1.355 0.020 0.022 -0.010 -181.6 -39.8 38.5 2.4
O 1.959 -1.941 1.047 0.000 0.034 -0.001 64.9 18.3 -22.1 -0.3
C -0.372 -2.416 0.590 -0.026 0.007 0.010 297.5 79.9 -82.8 4.0
C -0.425 -1.923 -0.649 0.020 -0.018 0.004 -7.5 61.6 -74.1 0.8
C 0.659 -1.349 -1.504 0.019 0.027 -0.016 22.4 -137.4 84.8 2.3
C 0.360 -1.109 -2.974 -0.005 -0.001 -0.025 -83.3 17.4 109.5 1.2
C 0.536 0.040 -2.051 -0.009 -0.007 -0.031 -3.8 57.9 46.1 0.9
C -0.628 0.932 -1.678 -0.016 -0.010 -0.009 111.7 65.9 38.1 1.4
C -0.472 1.651 -0.327 -0.001 -0.011 0.018 -26.9 -21.0 -69.9 0.5
C -1.267 2.770 -0.106 -0.009 -0.018 -0.010 74.0 82.0 198.3 2.1
C -1.140 3.480 1.152 0.038 0.014 0.039 -105.0 -43.4 -232.6 6.8
C -0.263 3.016 2.112 0.037 -0.010 0.013 -176.8 131.7 -107.0 4.6
C 0.473 1.927 1.834 -0.017 0.018 -0.027 240.5 -181.0 223.2 6.7
C 0.400 1.220 0.683 -0.007 -0.008 0.035 -22.1 -48.1 -200.4 3.2
H -0.051 -3.712 2.746 -0.013 0.023 0.005 49.7 20.6 -14.1 0.1
H 1.630 -3.358 3.004 0.013 -0.001 -0.069 77.7 -31.3 78.8 2.2
H -1.217 -2.762 1.058 0.029 0.031 0.002 -182.1 -75.1 92.4 3.7
H -1.403 -1.889 -1.112 0.036 -0.008 -0.024 -15.6 -6.3 -1.1 0.2
H 1.678 -1.684 -1.223 0.044 0.007 -0.009 -85.9 39.5 -34.1 1.6
H -0.638 -1.316 -3.329 0.002 -0.009 -0.032 -7.3 -4.2 5.1 0.1
H 1.130 -1.339 -3.626 -0.016 -0.004 0.032 117.0 -33.1 -118.4 2.8
H 1.498 0.528 -2.052 -0.003 -0.024 0.018 5.7 24.6 -25.0 0.5
H -0.723 1.714 -2.455 0.017 0.027 0.003 -25.5 -43.3 25.6 0.8
H -1.512 0.333 -1.617 0.025 -0.026 0.041 -71.7 -21.0 -25.8 1.2
H -1.930 3.135 -0.872 0.008 -0.003 -0.008 -13.2 5.6 -6.7 0.0
H -1.777 4.365 1.267 0.017 0.028 -0.016 38.8 -35.8 26.9 0.4
H -0.258 3.514 3.025 -0.028 -0.039 -0.015 40.2 60.1 140.9 2.8
H 1.176 1.556 2.611 -0.003 -0.003 -0.006 -48.2 28.9 -54.7 -0.2
H 1.039 0.366 0.482 0.008 0.007 -0.003 -8.1 9.1 28.8 0.0

Sum of the work: 52.6 kJ/mol. Energy above the relaxed shape: 52.2 kJ/mol

**O=CCOCOCc1ccc(F)cc1**

25
positions, displacements, forces, work
O 1.042 -1.494 -2.742 0.065 0.061 0.155 558.9 -1788.1 -786.3 97.3
C 0.546 -0.644 -2.347 -0.137 -0.125 0.010 224.4 1582.9 650.7 111.0
C -0.615 -0.139 -1.905 0.121 0.029 0.082 -715.3 226.1 -255.7 50.5
O -0.670 1.190 -1.475 0.084 0.019 0.062 -56.8 55.7 -56.3 3.6
C -2.122 1.571 -0.805 -0.162 0.044 0.117 376.2 -522.2 -286.6 58.7
O -2.007 0.794 0.240 0.195 -0.054 -0.034 -443.5 -312.5 98.6 36.5
C -1.287 0.988 1.397 -0.030 -0.148 0.094 254.4 560.5 -207.1 55.0
C 0.013 0.174 1.279 0.068 -0.057 0.014 -20.0 645.5 84.6 18.5
C -0.105 -1.104 1.490 0.112 0.041 0.060 -957.2 98.9 19.5 51.0
C 0.811 -1.901 1.425 -0.059 0.105 0.059 1328.4 -1144.9 -73.5 101.5
C 2.139 -1.426 1.133 0.014 0.040 -0.012 -356.0 40.0 336.2 3.7
F 3.165 -2.207 1.312 -0.017 0.083 0.227 104.7 -51.8 -54.3 9.2
C 2.226 -0.029 1.286 -0.102 0.078 0.301 1519.4 -708.1 -354.5 158.5
C 1.373 0.790 1.107 0.150 0.054 0.063 -1324.9 354.9 9.3 89.5
H 1.419 0.101 -2.151 -0.019 -0.138 -0.062 -100.4 169.5 51.1 12.3
H -1.293 -0.335 -2.854 0.089 -0.031 0.004 76.1 98.4 50.2 -2.0
H -1.174 -0.844 -1.437 -0.113 0.012 -0.236 -130.1 -189.4 297.2 28.9
H -2.827 1.270 -1.627 -0.015 -0.024 -0.064 20.4 39.2 143.9 5.2
H -1.900 2.503 -0.592 -0.016 -0.098 0.157 31.3 483.6 50.9 20.0
H -1.903 1.064 2.250 -0.103 0.064 0.014 -65.4 -158.1 109.3 0.9
H -1.138 2.242 1.380 -0.196 0.061 0.145 77.4 -263.7 2.8 15.4
H -0.991 -1.748 1.451 0.217 -0.202 -0.147 -110.1 153.1 70.3 32.6
H 0.865 -3.242 1.650 0.104 -0.168 0.165 -77.6 414.5 -84.6 45.8
H 3.388 0.329 0.688 0.064 0.060 -0.124 -263.4 -83.6 241.9 25.9
H 1.378 1.736 0.766 0.020 -0.064 -0.132 49.1 299.3 -57.7 5.3

Sum of the work: 1034.8 kJ/mol. Energy above the relaxed shape: 1102.0 kJ/mol